Distorted molecules: calculated positions (Å) and forces (eV/Å, ±0.009); atoms in the order of the SMILES, hydrogens last

O=C(O)[C@H]1NC(=O)[C@H]1[N+](=O)[O-]

Energy above the relaxed shape: 1.055 eV

{"atoms": ["O", "C", "O", "C", "N", "C", "O", "C", "N", "O", "O", "H", "H", "H", "H"],
 "positions": [[-1.509, 0.796, -1.756], [-0.613, 1.055, -1.006], [0.412, 1.875, -1.278], [-0.521, 0.406, 0.297], [-1.441, -0.519, 0.738], [-0.463, -1.427, 1.037], [-0.45, -2.583, 1.327], [0.633, -0.333, 0.855], [1.602, -0.686, -0.212], [1.129, -0.984, -1.298], [2.783, -0.676, 0.079], [0.322, 2.153, -2.198], [-0.653, 1.447, 1.079], [-2.402, -0.656, 0.473], [1.193, -0.041, 1.734]],
 "forces": [[-0.521, 0.4, -0.374], [0.379, -0.949, -1.427], [-0.082, 0.024, 0.314], [-0.283, 7.645, 3.929], [-0.853, -2.066, -0.252], [0.04, -1.399, 0.67], [-0.01, 0.038, 0.098], [0.818, -1.388, -0.781], [0.236, -0.43, 0.109], [0.041, -0.002, -0.01], [0.079, 0.032, -0.005], [-0.087, 0.012, 0.033], [0.474, -2.184, -2.1], [0.019, -0.06, -0.14], [-0.252, 0.327, -0.069]]}

O=C(CS)C(=O)CCO

Energy above the relaxed shape: 10.098 eV

{"atoms": ["O", "C", "C", "S", "C", "O", "C", "C", "O", "H", "H", "H", "H", "H", "H", "H", "H"],
 "positions": [[-1.595, 1.556, 1.222], [-0.464, 1.171, 1.12], [0.562, 1.912, 1.744], [1.54, 2.959, 0.71], [-0.006, -0.021, 0.108], [1.016, -0.434, 0.371], [-1.08, -0.464, -0.675], [-0.574, -2.108, -1.446], [0.704, -1.724, -2.044], [1.294, 1.158, 2.52], [0.155, 2.391, 2.369], [2.295, 1.956, 0.05], [-1.854, -0.855, -0.221], [-1.163, 0.016, -1.244], [-1.164, -2.429, -2.014], [-0.204, -2.903, -0.663], [1.408, -1.407, -1.591]],
 "forces": [[-1.407, -0.479, 0.055], [-0.736, -0.853, -3.255], [9.509, -8.092, -3.273], [1.182, -0.889, -1.29], [-5.634, 4.056, 3.628], [7.202, -3.213, 0.578], [6.873, -25.015, 19.453], [12.859, 7.315, 11.904], [-4.598, -2.333, -4.765], [-1.818, 1.871, -2.558], [-5.476, 7.449, 8.473], [-0.968, 1.161, 0.886], [-4.026, -0.592, 2.767], [-4.956, 21.221, -25.979], [-8.52, -4.333, -8.999], [-1.698, 1.625, -0.895], [2.211, 1.102, 3.271]]}